Computed bond lengths and angles (gas phase, atoms numbered as in the SMILES, hydrogens last)

**CC[C@]1(SC)CCCc2cc(SC)c(S(=O)(=O)CCO)nc2C1**

bond	length (Å)
C1-C2	1.527
C2-C3	1.537
C3-S4	1.833
S4-C5	1.803
C3-C6	1.535
C6-C7	1.527
C7-C8	1.533
C8-C9	1.501
C9:C10	1.387
C10:C11	1.397
C11-S12	1.771
S12-C13	1.808
C11:C14	1.397
C14-S15	1.801
S15=O16	1.443
S15=O17	1.429
S15-C18	1.776
C18-C19	1.529
C19-O20	1.408
C14:N21	1.327
N21:C22	1.333
C22-C23	1.500
C23-C3	1.542
C22:C9	1.402
C1-H24	1.089
C1-H25	1.089
C1-H26	1.089
C2-H27	1.092
C2-H28	1.091
C5-H29	1.089
C5-H30	1.087
C5-H31	1.088
C6-H32	1.093
C6-H33	1.093
C7-H34	1.091
C7-H35	1.091
C8-H36	1.094
C8-H37	1.090
C10-H38	1.083
C13-H39	1.088
C13-H40	1.085
C13-H41	1.087
C18-H42	1.088
C18-H43	1.089
C19-H44	1.094
C19-H45	1.088
O20-H46	0.963
C23-H47	1.094
C23-H48	1.090

angle	value (degrees)
C1-C2-C3	115.7
C2-C3-S4	109.1
C2-C3-C6	109.1
C2-C3-C23	109.4
S4-C3-C6	105.5
S4-C3-C23	111.5
C6-C3-C23	112.3
C3-S4-C5	102.9
C3-C6-C7	118.2
C6-C7-C8	114.6
C7-C8-C9	113.2
C8-C9-C10	121.1
C8-C9-C22	121.4
C10-C9-C22	117.5

**CC[C@]1(SC)CNC[C@H]1C(=O)O[C@H]1CCCc2ccccc21**

bond	length (Å)
C1-C2	1.520
C2-C3	1.528
C3-S4	1.835
S4-C5	1.800
C3-C6	1.548
C6-N7	1.451
N7-C8	1.460
C8-C9	1.550
C9-C10	1.513
C10=O11	1.207
C10-O12	1.342
O12-C13	1.458
C13-C14	1.516
C14-C15	1.521
C15-C16	1.522
C16-C17	1.509
C17:C18	1.398
C18:C19	1.386
C19:C20	1.393
C20:C21	1.385
C21:C22	1.397
C9-C3	1.568
C22-C13	1.505
C22:C17	1.396
C1-H23	1.089
C1-H24	1.089
C1-H25	1.090
C2-H26	1.093
C2-H27	1.094
C5-H28	1.088
C5-H29	1.088
C5-H30	1.088
C6-H31	1.095
C6-H32	1.088
N7-H33	1.015
C8-H34	1.086
C8-H35	1.091
C9-H36	1.090
C13-H37	1.089
C14-H38	1.089
C14-H39	1.094
C15-H40	1.092
C15-H41	1.090
C16-H42	1.095
C16-H43	1.091
C18-H44	1.083
C19-H45	1.081
C20-H46	1.081
C21-H47	1.083

angle	value (degrees)
C1-C2-C3	115.9
C2-C3-S4	112.7
C2-C3-C6	111.6
C2-C3-C9	112.5
S4-C3-C6	108.6
S4-C3-C9	109.0
C6-C3-C9	101.7
C3-S4-C5	100.8
C3-C6-N7	107.1
C6-N7-C8	102.8
N7-C8-C9	107.4
C8-C9-C10	110.8
C8-C9-C3	104.2
C10-C9-C3	114.8

**CC[C@]1(S[C@H]2[C@H](C(F)F)[C@H](C#N)NC[C@H]2[N+](=O)[O-])C[C@H](C)CS1**

bond	length (Å)
C1-C2	1.521
C2-C3	1.538
C3-S4	1.843
S4-C5	1.816
C5-C6	1.534
C6-C7	1.512
C7-F8	1.361
C7-F9	1.361
C6-C10	1.539
C10-C11	1.485
C11#N12	1.157
C10-N13	1.456
N13-C14	1.457
C14-C15	1.521
C15-N16	1.512
N16=O17	1.219
N16-O18	1.220
C3-C19	1.542
C19-C20	1.525
C20-C21	1.520
C20-C22	1.523
C22-S23	1.816
S23-C3	1.837
C15-C5	1.526
C1-H24	1.089
C1-H25	1.088
C1-H26	1.090
C2-H27	1.092
C2-H28	1.095
C5-H29	1.091
C6-H30	1.089
C7-H31	1.087
C10-H32	1.088
N13-H33	1.010
C14-H34	1.097
C14-H35	1.087
C15-H36	1.088
C19-H37	1.088
C19-H38	1.095
C20-H39	1.090
C21-H40	1.089
C21-H41	1.089
C21-H42	1.091
C22-H43	1.089
C22-H44	1.091

angle	value (degrees)
C1-C2-C3	116.2
C2-C3-S4	104.2
C2-C3-C19	110.1
C2-C3-S23	111.2
S4-C3-C19	114.6
S4-C3-S23	111.3
C19-C3-S23	105.6
C3-S4-C5	103.6
S4-C5-C6	114.7
S4-C5-C15	111.6
C6-C5-C15	111.2
C5-C6-C7	113.9
C5-C6-C10	109.2
C7-C6-C10	112.8

**CC[C@]1(S[C@H]2[C@@H](C(F)F)[C@@H](C#N)NC[C@H]2[N+](=O)[O-])C[C@H](C)CS1**

bond	length (Å)
C1-C2	1.524
C2-C3	1.528
C3-S4	1.850
S4-C5	1.837
C5-C6	1.543
C6-C7	1.512
C7-F8	1.360
C7-F9	1.361
C6-C10	1.546
C10-C11	1.476
C11#N12	1.156
C10-N13	1.456
N13-C14	1.457
C14-C15	1.522
C15-N16	1.497
N16=O17	1.224
N16-O18	1.218
C3-C19	1.523
C19-C20	1.523
C20-C21	1.519
C20-C22	1.527
C22-S23	1.823
S23-C3	1.831
C15-C5	1.537
C1-H24	1.089
C1-H25	1.089
C1-H26	1.088
C2-H27	1.092
C2-H28	1.091
C5-H29	1.090
C6-H30	1.096
C7-H31	1.088
C10-H32	1.089
N13-H33	1.012
C14-H34	1.090
C14-H35	1.087
C15-H36	1.092
C19-H37	1.090
C19-H38	1.093
C20-H39	1.091
C21-H40	1.091
C21-H41	1.089
C21-H42	1.090
C22-H43	1.088
C22-H44	1.091

angle	value (degrees)
C1-C2-C3	115.1
C2-C3-S4	110.7
C2-C3-C19	115.4
C2-C3-S23	111.1
S4-C3-C19	112.9
S4-C3-S23	100.8
C19-C3-S23	104.7
C3-S4-C5	106.2
S4-C5-C6	113.7
S4-C5-C15	111.7
C6-C5-C15	105.5
C5-C6-C7	113.2
C5-C6-C10	113.3
C7-C6-C10	111.8

**CC[C@]1(Sc2cc[nH]c2)C[C@]2(C)C[C@@H](NC(C)=O)C[C@H](OC)[C@H]21**

bond	length (Å)
C1-C2	1.521
C2-C3	1.523
C3-S4	1.828
S4-C5	1.750
C5:C6	1.427
C6:C7	1.371
C7:N8	1.371
N8:C9	1.364
C3-C10	1.567
C10-C11	1.552
C11-C12	1.530
C11-C13	1.519
C13-C14	1.550
C14-N15	1.459
N15-C16	1.356
C16-C17	1.510
C16=O18	1.220
C14-C19	1.543
C19-C20	1.540
C20-O21	1.416
O21-C22	1.414
C20-C23	1.512
C23-C3	1.561
C9:C5	1.378
C23-C11	1.540
C1-H24	1.091
C1-H25	1.090
C1-H26	1.089
C2-H27	1.094
C2-H28	1.093
C6-H29	1.076
C7-H30	1.075
N8-H31	1.002
C9-H32	1.075
C10-H33	1.089
C10-H34	1.091
C12-H35	1.086
C12-H36	1.092
C12-H37	1.086
C13-H38	1.093
C13-H39	1.090
C14-H40	1.091
N15-H41	1.003
C17-H42	1.088
C17-H43	1.087
C17-H44	1.088
C19-H45	1.092
C19-H46	1.091
C20-H47	1.097
C22-H48	1.094
C22-H49	1.091
C22-H50	1.087
C23-H51	1.098

angle	value (degrees)
C1-C2-C3	114.6
C2-C3-S4	111.2
C2-C3-C10	114.6
C2-C3-C23	115.0
S4-C3-C10	115.2
S4-C3-C23	113.1
C10-C3-C23	85.8
C3-S4-C5	101.8
S4-C5-C6	127.5
S4-C5-C9	125.4
C6-C5-C9	107.1
C5-C6-C7	107.3
C6-C7-N8	107.8
C7-N8-C9	110.0